**Geometry and vibrations, calculated (gas phase, Å, at the energy minimum)**

**NN[C@@]1(N/C=N/O)CCCC[C@@H](/N=N/c2ccccc2)C1, C14H22N6O**

Vibrational wavenumbers, cm⁻¹: 11, 22, 39, 54, 77, 89, 106, 131, 140, 154, 181, 212, 232, 262, 275, 283, 295, 315, 320, 354, 366, 377, 407, 415, 416, 438, 465, 482, 493, 527, 543, 571, 610, 623, 682, 701, 751, 781, 791, 796, 817, 857, 859, 871, 888, 909, 947, 954, 964, 969, 972, 996, 1002, 1011, 1014, 1018, 1041, 1058, 1066, 1094, 1102, 1118, 1122, 1160, 1163, 1172, 1174, 1201, 1216, 1224, 1228, 1250, 1270, 1295, 1303, 1305, 1319, 1336, 1339, 1344, 1350, 1380, 1389, 1398, 1399, 1406, 1440, 1487, 1488, 1492, 1496, 1501, 1513, 1519, 1522, 1556, 1569, 1639, 1646, 1678, 1713, 3014, 3020, 3031, 3040, 3042, 3052, 3070, 3079, 3084, 3104, 3108, 3139, 3184, 3193, 3201, 3211, 3219, 3432, 3527, 3569, 3616, 3860
Zero-point energy: 230.3 kcal/mol
Entropy at 298.15 K (vibrations below 60 cm^-1 counted as 60): 612.1 J/(mol K)
Rotational constants (GHz): 0.488, 0.145, 0.127

43
C14H22N6O
C -3.770 3.906 1.432
C 1.476 -2.471 -0.402
H -2.438 -1.863 0.799
H -1.228 -3.989 1.170
H -3.801 5.002 -1.779
H 1.135 0.381 -1.418
H 3.086 0.462 2.054
H 3.352 0.874 0.489
C -0.729 -0.650 0.363
H -2.810 2.098 2.109
C 0.693 -0.397 0.876
H 0.873 0.679 0.919
C 0.747 -3.316 0.644
C -2.575 2.395 0.001
H 1.006 -4.362 0.473
C -0.776 -3.199 0.568
C -3.587 4.372 -0.928
H -4.621 5.628 0.470
H -1.268 -1.756 2.101
H -4.130 4.181 2.412
H -1.078 -3.390 -0.466
H 0.880 -2.441 -1.317
N 3.017 -1.084 0.811
H 2.419 -2.942 -0.675
O 4.531 -1.200 -3.290
C 1.792 -1.027 0.022
N 3.549 0.177 1.203
C -3.034 2.741 1.272
H 5.215 -1.850 -3.118
H -0.736 -0.752 -0.728
C -1.368 -1.867 1.018
H 1.112 -3.073 1.644
N -1.534 0.526 0.712
H 0.791 -0.778 1.892
H 2.726 0.244 -3.049
C -4.047 4.722 0.335
C 2.830 -0.386 -2.171
N -1.808 1.221 -0.283
H 3.729 -1.523 0.241
H -2.483 2.903 -2.067
N 1.950 -0.144 -1.149
C -2.852 3.204 -1.096
N 3.764 -1.257 -2.095

**NN[C@@]1(N/C=N/O)CCCC[C@H](/N=N/c2ccccc2)C1, C14H22N6O**

Vibrational wavenumbers, cm⁻¹: 16, 23, 38, 66, 79, 100, 112, 126, 143, 160, 206, 208, 234, 258, 272, 280, 286, 292, 307, 362, 374, 380, 396, 415, 426, 434, 450, 459, 508, 536, 569, 602, 624, 631, 660, 702, 721, 778, 782, 808, 830, 843, 857, 870, 899, 906, 927, 943, 962, 970, 988, 993, 1007, 1008, 1018, 1027, 1041, 1045, 1057, 1094, 1100, 1109, 1126, 1164, 1172, 1172, 1175, 1202, 1219, 1230, 1242, 1255, 1295, 1297, 1310, 1321, 1328, 1335, 1344, 1345, 1371, 1384, 1390, 1402, 1412, 1414, 1438, 1478, 1482, 1488, 1490, 1496, 1506, 1512, 1519, 1556, 1572, 1639, 1646, 1672, 1704, 3025, 3028, 3033, 3038, 3051, 3057, 3072, 3074, 3084, 3095, 3107, 3138, 3182, 3192, 3200, 3210, 3217, 3448, 3478, 3575, 3626, 3858
Zero-point energy: 230.5 kcal/mol
Entropy at 298.15 K (vibrations below 60 cm^-1 counted as 60): 609.1 J/(mol K)
Rotational constants (GHz): 0.478, 0.157, 0.128

43
C14H22N6O
C -3.547 -1.163 -4.480
H 0.809 2.680 0.553
H 4.391 -0.138 1.524
H 1.931 0.187 3.651
H 3.269 -3.254 1.373
H 0.672 -1.174 -0.125
C 0.416 -0.401 0.598
H 3.881 -2.622 -1.756
N 2.584 0.612 1.033
H 0.261 1.896 4.009
H 2.276 -1.814 2.839
H -5.820 0.082 -2.295
C -0.142 2.149 0.581
H 1.401 2.373 2.767
H -0.865 2.759 0.034
C -3.698 0.178 -2.035
H -1.373 1.262 2.128
H -3.489 -1.682 -5.426
C 2.841 -2.329 0.997
H 0.312 -0.421 3.302
C -2.382 -0.803 -3.812
N -1.206 0.183 -1.982
C -4.785 -0.847 -3.932
H 0.728 0.994 -1.018
H -3.734 0.700 -1.091
H 4.235 1.480 1.693
C 0.575 1.691 2.983
N 3.048 -1.960 -0.214
H 2.802 0.256 0.108
C -4.856 -0.172 -2.713
N -1.288 0.509 -0.785
C 0.022 0.844 -0.200
N 2.067 -1.624 1.874
H -0.455 -0.760 1.149
C 1.093 0.261 2.955
C -0.580 2.010 2.036
N 3.766 0.598 1.839
C 1.570 -0.262 1.601
H -1.020 2.959 2.350
C -2.460 -0.147 -2.589
H -5.692 -1.117 -4.453
H -1.406 -1.027 -4.218
O 3.848 -2.947 -0.854

**NN[C@@]1(N/C=N/O)CCCC[C@H](/N=N\c2ccccc2)C1, C14H22N6O**

Vibrational wavenumbers, cm⁻¹: 13, 24, 33, 64, 76, 84, 117, 123, 146, 154, 198, 213, 222, 250, 272, 282, 284, 295, 333, 344, 371, 391, 402, 413, 417, 434, 451, 488, 506, 539, 591, 606, 610, 634, 680, 709, 746, 759, 784, 793, 817, 838, 850, 864, 882, 897, 922, 925, 957, 970, 981, 982, 995, 1002, 1016, 1029, 1040, 1046, 1060, 1079, 1094, 1103, 1128, 1168, 1171, 1175, 1178, 1194, 1198, 1215, 1246, 1260, 1286, 1299, 1307, 1311, 1317, 1331, 1350, 1354, 1374, 1381, 1394, 1403, 1411, 1416, 1439, 1476, 1480, 1481, 1490, 1497, 1503, 1513, 1518, 1551, 1588, 1630, 1642, 1672, 1705, 3028, 3032, 3036, 3039, 3044, 3072, 3076, 3082, 3089, 3094, 3099, 3138, 3180, 3185, 3194, 3200, 3210, 3450, 3478, 3573, 3630, 3860
Zero-point energy: 230.2 kcal/mol
Entropy at 298.15 K (vibrations below 60 cm^-1 counted as 60): 609.5 J/(mol K)
Rotational constants (GHz): 0.476, 0.198, 0.159

43
C14H22N6O
H 0.185 -3.550 0.676
H -0.833 -3.236 -0.714
H -0.673 1.175 0.209
C -1.220 3.843 -0.101
N 1.449 -2.049 -0.997
C -0.487 -2.814 0.231
H 2.257 3.815 -1.783
H 0.269 0.016 -1.562
C -0.954 2.969 -1.150
H -2.994 -1.771 -0.352
H 2.692 -0.283 0.750
H -0.422 5.367 1.174
H -2.162 -3.569 1.283
H 1.642 -1.470 -1.796
C 1.286 3.821 -1.308
C -2.244 -0.139 0.858
H 3.855 -4.184 1.675
H -1.728 -0.052 1.814
C -2.710 -1.581 0.687
O 3.903 -3.828 0.787
H -3.615 -1.717 1.280
H -2.203 3.850 0.351
H 0.471 2.304 -2.604
C 2.548 -2.712 -0.531
N 2.651 -3.161 0.667
H -1.323 -2.301 2.149
C 0.347 -1.580 -0.131
H 1.273 -1.664 1.645
N 0.816 -0.947 1.089
H 1.709 0.767 1.529
H -3.112 0.523 0.900
H -1.051 -1.140 -1.697
C -1.675 -2.599 1.159
N 1.748 0.092 0.778
H 1.812 5.347 0.108
N -2.020 2.156 -1.680
C -0.439 -0.583 -0.985
H 3.351 -2.862 -1.246
C 0.291 2.967 -1.769
C -1.316 0.413 -0.228
C 1.037 4.682 -0.245
C -0.219 4.693 0.354
N -2.196 0.994 -1.274